Computed enthalpies of isomers (isolated molecules, 298.15 K)

C7H8O (±0.18 kcal/mol)

isomer         enthalpy above the lowest of these (kcal/mol)
C#C/C=C\OCC=C  1.2
C#C/C=C/OCC=C  0.0

C9H11NO2 (±0.5 kcal/mol)

isomer                                 enthalpy above the lowest of these (kcal/mol)
C#C[C@@H](C=C)C[C@H](C=C)[N+](=O)[O-]  107.7
COC[C@@H]1O[C@H]1c1ccncc1              23.9
C=C[C@@H](OC(=O)CC#N)C1CC1             15.9
C=C[C@@H](OC(C)=N)c1ccco1              15.5
C=C[C@@H](OC(=O)CC#N)C(=C)C            8.1
C=C[C@@H](C#N)C[C@@H](C=C)C(=O)O       0.0

C10H15F3N2O2 (±0.3 kcal/mol)

isomer                                        enthalpy above the lowest of these (kcal/mol)
C[C@@H]1C[C@H](C(=O)NC(N)=O)CC[C@]1(F)C(F)F   1.9
C[C@@H]1C[C@@H](C(=O)NC(N)=O)CC[C@]1(F)C(F)F  1.4
C[C@@H]1C[C@H](C(=O)NC(N)=O)CC[C@@]1(F)C(F)F  0.0

C6H9NOS (±0.4 kcal/mol)

isomer           enthalpy above the lowest of these (kcal/mol)
CCc1cc(SC)on1    37.3
CC(C)c1cc(S)on1  35.2
CC(C)c1cc(S)no1  33.9
CSc1ccoc1CN      23.9
CCSc1nc(C)co1    12.1
CCc1csc(CO)n1    6.4
CC(C)c1csc(O)n1  0.0
CC(C)c1nc(O)cs1  0.0